**Conformers, calculated (gas phase, atoms numbered as in the SMILES, hydrogens last, machine-learned potential, ±0.004 eV)**

C=CCC(=O)N=C

| conformer | shape | energy above the lowest (eV) |
| --- | --- | --- |
| 1 | C1-C2-C3-C4 -129°; C2-C3-C4-O5 -16°; C3-C4-N6-C7 -131° | 0.000 |
| 2 | C1-C2-C3-C4 115°; C2-C3-C4-O5 -133°; C3-C4-N6-C7 -129° | 0.008 |
| 3 | C1-C2-C3-C4 -112°; C2-C3-C4-O5 -91°; C3-C4-N6-C7 -108° | 0.013 |
| 4 | C1-C2-C3-C4 -124°; C2-C3-C4-O5 -54°; C3-C4-N6-C7 -123° | 0.024 |
| 5 | C1-C2-C3-C4 21°; C2-C3-C4-O5 -92°; C3-C4-N6-C7 -114° | 0.053 |

C=CCC(=O)/N=C/B(O)O

| conformer | shape | energy above the lowest (eV) |
| --- | --- | --- |
| 1 | C1-C2-C3-C4 129°; C2-C3-C4-O5 12°; C3-C4-N6-C7 132°; N6-C7-B8-O9 1°; C7-B8-O9-H17 0° | 0.000 |
| 2 | C1-C2-C3-C4 119°; C2-C3-C4-O5 80°; C3-C4-N6-C7 -131°; N6-C7-B8-O9 -179°; C7-B8-O9-H17 -180° | 0.028 |
| 3 | C1-C2-C3-C4 116°; C2-C3-C4-O5 -131°; C3-C4-N6-C7 -134°; N6-C7-B8-O9 -1°; C7-B8-O9-H17 0° | 0.122 |
| 4 | C1-C2-C3-C4 -121°; C2-C3-C4-O5 -68°; C3-C4-N6-C7 127°; N6-C7-B8-O9 3°; C7-B8-O9-H17 -179° | 0.329 |

C=CCC(=O)/N=C\B(O)O

| conformer | shape | energy above the lowest (eV) |
| --- | --- | --- |
| 1 | C1-C2-C3-C4 -108°; C2-C3-C4-O5 -90°; C3-C4-N6-C7 -108°; N6-C7-B8-O9 -31°; C7-B8-O9-H17 0°; hydrogen bond O9-H···O5 1.97 Å | 0.000 |
| 2 | C1-C2-C3-C4 -108°; C2-C3-C4-O5 127°; C3-C4-N6-C7 119°; N6-C7-B8-O9 31°; C7-B8-O9-H17 0°; hydrogen bond O9-H···O5 1.91 Å | 0.010 |
| 3 | C1-C2-C3-C4 -114°; C2-C3-C4-O5 100°; C3-C4-N6-C7 -129°; N6-C7-B8-O9 -30°; C7-B8-O9-H17 1°; hydrogen bond O9-H···O5 1.86 Å | 0.035 |
| 4 | C1-C2-C3-C4 121°; C2-C3-C4-O5 72°; C3-C4-N6-C7 -126°; N6-C7-B8-O9 -30°; C7-B8-O9-H17 0°; hydrogen bond O9-H···O5 1.88 Å | 0.041 |
| 5 | C1-C2-C3-C4 -127°; C2-C3-C4-O5 -16°; C3-C4-N6-C7 -110°; N6-C7-B8-O9 -150°; C7-B8-O9-H17 180° | 0.258 |

C=CCC(=O)/N=C/Br

| conformer | shape | energy above the lowest (eV) |
| --- | --- | --- |
| 1 | C1-C2-C3-C4 -129°; C2-C3-C4-O5 -11°; C3-C4-N6-C7 -133° | 0.000 |
| 2 | C1-C2-C3-C4 -113°; C2-C3-C4-O5 131°; C3-C4-N6-C7 131° | 0.001 |
| 3 | C1-C2-C3-C4 -107°; C2-C3-C4-O5 -95°; C3-C4-N6-C7 -106° | 0.006 |
| 4 | C1-C2-C3-C4 -25°; C2-C3-C4-O5 95°; C3-C4-N6-C7 114° | 0.048 |

C=CCC(=O)/N=C\Br

| conformer | shape | energy above the lowest (eV) |
| --- | --- | --- |
| 1 | C1-C2-C3-C4 -127°; C2-C3-C4-O5 -8°; C3-C4-N6-C7 -93° | 0.000 |
| 2 | C1-C2-C3-C4 128°; C2-C3-C4-O5 5°; C3-C4-N6-C7 -94° | 0.004 |
| 3 | C1-C2-C3-C4 -115°; C2-C3-C4-O5 135°; C3-C4-N6-C7 108° | 0.027 |
| 4 | C1-C2-C3-C4 -118°; C2-C3-C4-O5 116°; C3-C4-N6-C7 -96° | 0.032 |
| 5 | C1-C2-C3-C4 -126°; C2-C3-C4-O5 -63°; C3-C4-N6-C7 -103° | 0.042 |

C=CCC(=O)/N=C\[C@H]1CO1

| conformer | shape | energy above the lowest (eV) |
| --- | --- | --- |
| 1 | C1-C2-C3-C4 -111°; C2-C3-C4-O5 -96°; C3-C4-N6-C7 -105°; N6-C7-C8-C9 139° | 0.000 |
| 2 | C1-C2-C3-C4 109°; C2-C3-C4-O5 -125°; C3-C4-N6-C7 -108°; N6-C7-C8-C9 139° | 0.005 |
| 3 | C1-C2-C3-C4 -128°; C2-C3-C4-O5 -30°; C3-C4-N6-C7 -113°; N6-C7-C8-C9 138° | 0.021 |
| 4 | C1-C2-C3-C4 128°; C2-C3-C4-O5 2°; C3-C4-N6-C7 -111°; N6-C7-C8-C9 140° | 0.039 |
| 5 | C1-C2-C3-C4 122°; C2-C3-C4-O5 72°; C3-C4-N6-C7 -115°; N6-C7-C8-C9 139° | 0.060 |